Conformers (computed, isolated molecules, atoms numbered as in the SMILES, hydrogens last, from a machine-learned potential, ±0.1 kcal/mol)

**O=C(Nc1ccccc1)[C@H]1CC[C@H]2CNC[C@H](C(=O)O)[C@H]2C1**

conformer	shape	relative energy (kcal/mol)
1	O1-C2-N3-C4 1°; C2-N3-C4-C5 177°; O1-C2-C10-C11 129°; C16-C17-C18-O19 -123°; C17-C18-O20-H41 179°; C2 on C10 equatorial; C14 on C13 axial; C17 on C21 equatorial; C12 on C13 equatorial; C18 on C17 axial; C22 on C21 axial	0.00
2	O1-C2-N3-C4 -1°; C2-N3-C4-C5 1°; O1-C2-C10-C11 -51°; C16-C17-C18-O19 -114°; C17-C18-O20-H41 -178°	2.87
3	O1-C2-N3-C4 -1°; C2-N3-C4-C5 -180°; O1-C2-C10-C11 69°; C16-C17-C18-O19 -112°; C17-C18-O20-H41 -178°	3.42
4	O1-C2-N3-C4 -4°; C2-N3-C4-C5 9°; O1-C2-C10-C11 -33°; C16-C17-C18-O19 -28°; C17-C18-O20-H41 176°	3.44
5	O1-C2-N3-C4 -2°; C2-N3-C4-C5 6°; O1-C2-C10-C11 76°; C16-C17-C18-O19 -111°; C17-C18-O20-H41 -178°	3.49

**O=C(Nc1ccccc1)[C@H]1CC[C@H]2CNC[C@@H](C(=O)O)[C@H]2C1**

conformer	shape	relative energy (kcal/mol)
1	O1-C2-N3-C4 -3°; C2-N3-C4-C5 -171°; O1-C2-C10-C11 -34°; C16-C17-C18-O19 156°; C17-C18-O20-H41 -177°; C2 on C10 equatorial; C14 on C13 axial; C17 on C21 equatorial; C12 on C13 equatorial; C18 on C17 equatorial; C22 on C21 axial	0.00
2	O1-C2-N3-C4 2°; C2-N3-C4-C5 -7°; O1-C2-C10-C11 -69°; C16-C17-C18-O19 9°; C17-C18-O20-H41 -180°; C2 on C10 equatorial; C14 on C13 axial; C17 on C21 equatorial; C12 on C13 equatorial; C18 on C17 equatorial; C22 on C21 axial	0.37
3	O1-C2-N3-C4 179°; C2-N3-C4-C5 129°; O1-C2-C10-C11 -66°; C16-C17-C18-O19 7°; C17-C18-O20-H41 -180°; C2 on C10 equatorial; C14 on C13 axial; C17 on C21 equatorial; C12 on C13 equatorial; C18 on C17 equatorial; C22 on C21 axial	3.04
4	O1-C2-N3-C4 3°; C2-N3-C4-C5 177°; O1-C2-C10-C11 -84°; C16-C17-C18-O19 2°; C17-C18-O20-H41 179°	4.06
5	O1-C2-N3-C4 2°; C2-N3-C4-C5 -2°; O1-C2-C10-C11 -85°; C16-C17-C18-O19 4°; C17-C18-O20-H41 179°	4.07

**O=C(Nc1ccccc1)[C@H]1CC[C@@H]2CNC[C@H](C(=O)O)[C@@H]2C1**

conformer	shape	relative energy (kcal/mol)
1	O1-C2-N3-C4 -4°; C2-N3-C4-C5 -163°; O1-C2-C10-C11 41°; C16-C17-C18-O19 7°; C17-C18-O20-H41 -177°; C2 on C10 axial; C14 on C13 axial; C17 on C21 equatorial; C12 on C13 equatorial; C18 on C17 equatorial; C22 on C21 axial	0.00
2	O1-C2-N3-C4 -1°; C2-N3-C4-C5 178°; O1-C2-C10-C11 18°; C16-C17-C18-O19 -2°; C17-C18-O20-H41 -177°; C2 on C10 axial; C14 on C13 axial; C17 on C21 equatorial; C12 on C13 equatorial; C18 on C17 equatorial; C22 on C21 axial	1.36
3	O1-C2-N3-C4 0°; C2-N3-C4-C5 3°; O1-C2-C10-C11 -65°; C16-C17-C18-O19 -10°; C17-C18-O20-H41 179°; C2 on C10 axial; C14 on C13 axial; C17 on C21 equatorial; C12 on C13 equatorial; C18 on C17 equatorial; C22 on C21 axial	1.73
4	O1-C2-N3-C4 2°; C2-N3-C4-C5 178°; O1-C2-C10-C11 -79°; C16-C17-C18-O19 -39°; C17-C18-O20-H41 -177°; C2 on C10 equatorial; C14 on C13 equatorial; C17 on C21 axial; C12 on C13 axial; C18 on C17 axial; C22 on C21 equatorial	2.02
5	O1-C2-N3-C4 1°; C2-N3-C4-C5 -4°; O1-C2-C10-C11 125°; C16-C17-C18-O19 -37°; C17-C18-O20-H41 178°; C2 on C10 equatorial; C14 on C13 equatorial; C17 on C21 axial; C12 on C13 axial; C18 on C17 axial; C22 on C21 equatorial	3.28

**N#C[C@H]1CCC[C@H]1O**

conformer	shape	relative energy (kcal/mol)
1	C6-C7-O8-H17 174°	0.00
2	C6-C7-O8-H17 -72°	2.18
3	C6-C7-O8-H17 -174°	2.88
4	C6-C7-O8-H17 50°	3.12